## Calculated geometry and vibrations (isolated molecules, Å, at the energy minimum)

### OC/C=C\[C@@H]1C[C@H]1c1ccncc1, C11H13NO

26
OC/C=C\[C@@H]1C[C@H]1c1ccncc1
O -0.907 0.068 -4.574
C -0.172 0.507 -3.436
C -0.975 1.449 -2.597
C -1.301 1.288 -1.310
C -0.914 0.176 -0.425
C -1.847 -0.236 0.677
C -0.582 0.494 1.026
C 0.542 -0.200 1.688
C 0.824 -1.551 1.486
C 1.906 -2.126 2.138
N 2.718 -1.466 2.969
C 2.442 -0.174 3.161
C 1.385 0.493 2.554
H -1.743 -0.282 -4.260
H 0.182 -0.345 -2.853
H 0.702 1.015 -3.840
H -1.345 2.325 -3.116
H -1.912 2.053 -0.840
H -0.311 -0.611 -0.854
H -2.776 0.307 0.770
H -1.900 -1.285 0.930
H -0.693 1.534 1.303
H 0.218 -2.162 0.831
H 2.133 -3.173 1.986
H 3.102 0.357 3.835
H 1.223 1.543 2.756

Harmonic vibrations (cm^-1): 25, 44, 56, 79, 137, 190, 204, 288, 308, 335, 365, 385, 396, 512, 558, 575, 608, 677, 752, 756, 792, 822, 852, 876, 891, 939, 958, 974, 979, 1001, 1003, 1009, 1040, 1067, 1068, 1092, 1100, 1108, 1118, 1176, 1210, 1224, 1242, 1247, 1274, 1286, 1323, 1356, 1365, 1406, 1424, 1449, 1470, 1500, 1518, 1537, 1607, 1649, 1708, 3045, 3097, 3133, 3142, 3166, 3169, 3169, 3171, 3186, 3188, 3192, 3236, 3838
Zero-point energy: 572.1 kJ/mol
Entropy at 298.15 K (vibrations below 60 cm^-1 counted as 60): 461.6 J/(mol K)
Rotational constants (GHz): 1.672, 0.337, 0.317

### CSCNC(=O)c1cccc(C(F)(F)F)c1, C10H10F3NOS

26
CSCNC(=O)c1cccc(C(F)(F)F)c1
C -0.751 -3.864 -0.487
S -2.423 -3.292 -0.838
C -2.024 -1.833 -1.824
N -1.338 -0.800 -1.088
C 0.008 -0.625 -1.210
O 0.688 -1.239 -2.015
C 0.619 0.384 -0.286
C 1.984 0.274 -0.032
C 2.613 1.170 0.823
C 1.885 2.192 1.418
C 0.525 2.313 1.147
C -0.233 3.442 1.780
F -1.528 3.430 1.456
F -0.157 3.393 3.117
F 0.258 4.633 1.412
C -0.112 1.416 0.301
H -0.847 -4.811 0.039
H -0.222 -3.157 0.148
H -0.197 -4.012 -1.410
H -2.975 -1.460 -2.198
H -1.389 -2.111 -2.661
H -1.791 -0.445 -0.264
H 2.533 -0.520 -0.517
H 3.669 1.074 1.025
H 2.366 2.895 2.082
H -1.161 1.551 0.082

Harmonic vibrations (cm^-1): 5, 25, 39, 71, 84, 103, 127, 164, 180, 197, 242, 297, 322, 327, 336, 387, 419, 445, 480, 526, 539, 591, 623, 657, 691, 710, 713, 755, 765, 784, 835, 850, 930, 945, 959, 980, 1014, 1017, 1030, 1061, 1098, 1115, 1168, 1182, 1188, 1211, 1256, 1287, 1321, 1337, 1348, 1364, 1371, 1463, 1471, 1474, 1488, 1520, 1550, 1641, 1662, 1736, 3050, 3082, 3140, 3151, 3154, 3195, 3206, 3208, 3217, 3633
Zero-point energy: 499.5 kJ/mol
Entropy at 298.15 K (vibrations below 60 cm^-1 counted as 60): 530.4 J/(mol K)
Rotational constants (GHz): 0.888, 0.212, 0.189

### C=C[C@@H](S/C=C/c1ccc([N+](=O)[O-])cc1)[C@@H]1CO1, C13H13NO3S

31
C=C[C@@H](S/C=C/c1ccc([N+](=O)[O-])cc1)[C@@H]1CO1
C 3.781 2.602 -0.547
C 2.688 2.058 -0.016
C 1.675 2.836 0.762
S 0.061 2.872 -0.097
C -0.360 1.179 -0.081
C -1.194 0.648 -0.988
C -1.664 -0.737 -0.981
C -1.443 -1.611 0.093
C -1.878 -2.924 0.042
C -2.550 -3.363 -1.091
N -3.013 -4.752 -1.148
O -2.763 -5.474 -0.193
O -3.620 -5.108 -2.149
C -2.803 -2.527 -2.166
C -2.356 -1.216 -2.100
C 1.508 2.375 2.190
C 2.599 1.751 2.938
O 1.519 0.964 2.420
H 3.996 3.657 -0.436
H 4.482 2.008 -1.115
H 2.487 1.001 -0.140
H 1.959 3.890 0.783
H 0.054 0.595 0.731
H -1.546 1.267 -1.805
H -0.937 -1.263 0.982
H -1.714 -3.607 0.860
H -3.334 -2.904 -3.025
H -2.540 -0.549 -2.932
H 0.740 2.903 2.745
H 3.549 1.590 2.447
H 2.616 1.839 4.016

Harmonic vibrations (cm^-1): 17, 29, 33, 54, 60, 78, 98, 116, 137, 184, 216, 218, 232, 259, 296, 334, 369, 387, 417, 428, 453, 501, 533, 576, 640, 666, 690, 697, 753, 762, 808, 822, 828, 846, 867, 877, 886, 897, 935, 946, 969, 971, 988, 996, 1018, 1032, 1067, 1105, 1124, 1134, 1165, 1177, 1187, 1202, 1229, 1238, 1276, 1280, 1311, 1319, 1327, 1343, 1350, 1383, 1423, 1440, 1464, 1527, 1533, 1578, 1635, 1644, 1657, 1688, 3059, 3121, 3143, 3145, 3155, 3174, 3187, 3188, 3199, 3220, 3234, 3235, 3240
Zero-point energy: 622.2 kJ/mol
Entropy at 298.15 K (vibrations below 60 cm^-1 counted as 60): 570.3 J/(mol K)
Rotational constants (GHz): 0.861, 0.138, 0.129

### C=C[C@@H](S/C=C\c1ccc([N+](=O)[O-])cc1)[C@@H]1CO1, C13H13NO3S

31
C=C[C@@H](S/C=C\c1ccc([N+](=O)[O-])cc1)[C@@H]1CO1
C 3.801 -0.976 2.527
C 2.902 -1.715 1.878
C 2.553 -1.553 0.430
S 0.751 -1.364 0.186
C 0.452 0.029 1.190
C -0.622 0.840 1.177
C -1.799 0.808 0.315
C -2.567 1.978 0.212
C -3.682 2.042 -0.606
C -4.040 0.910 -1.321
N -5.218 0.963 -2.193
O -5.826 2.022 -2.259
O -5.520 -0.053 -2.801
C -3.327 -0.274 -1.229
C -2.210 -0.321 -0.408
C 3.277 -0.433 -0.262
C 3.719 -0.565 -1.644
O 4.652 -0.675 -0.561
H 4.370 -0.201 2.032
H 4.008 -1.156 3.571
H 2.364 -2.498 2.399
H 2.768 -2.485 -0.098
H 1.236 0.227 1.911
H -0.596 1.658 1.886
H -2.273 2.851 0.778
H -4.271 2.941 -0.696
H -3.653 -1.138 -1.787
H -1.676 -1.255 -0.316
H 3.070 0.563 0.117
H 3.524 -1.490 -2.172
H 3.832 0.320 -2.255

Harmonic vibrations (cm^-1): 13, 24, 49, 52, 64, 86, 98, 116, 147, 182, 192, 246, 256, 286, 297, 356, 394, 414, 420, 431, 524, 534, 539, 591, 631, 636, 678, 698, 723, 750, 781, 804, 839, 842, 856, 870, 878, 886, 936, 951, 962, 983, 993, 1005, 1023, 1031, 1051, 1101, 1129, 1134, 1158, 1170, 1200, 1204, 1208, 1212, 1247, 1289, 1297, 1327, 1338, 1349, 1384, 1398, 1438, 1457, 1459, 1533, 1536, 1579, 1629, 1644, 1653, 1684, 3054, 3116, 3130, 3153, 3154, 3167, 3171, 3188, 3213, 3213, 3234, 3235, 3248
Zero-point energy: 623.0 kJ/mol
Entropy at 298.15 K (vibrations below 60 cm^-1 counted as 60): 564.5 J/(mol K)
Rotational constants (GHz): 1.000, 0.136, 0.131

### C=C[C@@H](S/C=C\c1ccc([N+](=O)[O-])cc1)[C@H]1CO1, C13H13NO3S

31
C=C[C@@H](S/C=C\c1ccc([N+](=O)[O-])cc1)[C@H]1CO1
C 4.322 2.256 0.096
C 2.995 2.343 0.057
C 2.149 1.618 -0.945
S 1.181 0.388 -0.007
C 0.233 -0.322 -1.290
C -0.825 -1.143 -1.159
C -1.470 -1.632 0.056
C -2.793 -2.090 -0.040
C -3.484 -2.543 1.070
C -2.834 -2.545 2.296
N -3.555 -3.015 3.482
O -2.969 -2.978 4.555
O -4.700 -3.415 3.328
C -1.521 -2.125 2.431
C -0.843 -1.673 1.308
C 1.265 2.585 -1.687
C 1.766 3.267 -2.878
O 0.833 2.185 -2.988
H 4.865 1.632 -0.602
H 4.897 2.801 0.829
H 2.466 2.963 0.772
H 2.780 1.092 -1.663
H 0.547 -0.038 -2.285
H -1.293 -1.453 -2.086
H -3.284 -2.078 -1.004
H -4.504 -2.887 1.005
H -1.046 -2.161 3.399
H 0.190 -1.379 1.414
H 0.497 3.067 -1.091
H 2.766 3.044 -3.228
H 1.370 4.238 -3.144

Harmonic vibrations (cm^-1): 14, 21, 44, 48, 63, 70, 92, 114, 124, 184, 205, 241, 254, 267, 297, 359, 391, 418, 419, 428, 479, 522, 534, 588, 626, 635, 676, 699, 721, 754, 780, 798, 844, 848, 860, 870, 880, 888, 952, 955, 959, 971, 984, 994, 1015, 1032, 1095, 1128, 1133, 1134, 1154, 1160, 1178, 1202, 1209, 1230, 1246, 1261, 1285, 1324, 1338, 1349, 1384, 1400, 1438, 1439, 1462, 1531, 1533, 1578, 1628, 1644, 1652, 1691, 3069, 3116, 3139, 3147, 3159, 3160, 3188, 3193, 3211, 3214, 3234, 3235, 3244
Zero-point energy: 622.3 kJ/mol
Entropy at 298.15 K (vibrations below 60 cm^-1 counted as 60): 569.4 J/(mol K)
Rotational constants (GHz): 0.947, 0.139, 0.126

### C=C/C(=N/O)n1ncnc1CP(C)C, C8H13N4OP

27
C=C/C(=N/O)n1ncnc1CP(C)C
C -1.293 -1.912 -2.063
C -0.691 -0.881 -2.661
C -0.485 0.418 -2.036
N 0.115 1.320 -2.726
O 0.224 2.526 -2.051
N -0.947 0.647 -0.718
N -2.286 0.610 -0.448
C -2.311 0.946 0.824
N -1.099 1.187 1.392
C -0.253 0.999 0.395
C 1.225 1.055 0.464
P 2.051 -0.346 1.379
C 0.991 -1.754 0.866
C 1.395 -0.082 3.069
H -1.688 -1.835 -1.061
H -1.412 -2.850 -2.584
H -0.316 -0.954 -3.672
H 0.639 3.091 -2.708
H -3.239 1.021 1.363
H 1.526 1.975 0.965
H 1.646 1.082 -0.540
H 1.103 -1.940 -0.202
H 1.325 -2.644 1.398
H -0.063 -1.584 1.093
H 1.681 -0.936 3.683
H 0.312 0.034 3.078
H 1.851 0.809 3.501

Harmonic vibrations (cm^-1): 34, 64, 75, 91, 118, 133, 153, 199, 207, 212, 238, 246, 274, 308, 317, 365, 372, 444, 474, 567, 587, 617, 659, 686, 701, 727, 746, 768, 773, 779, 841, 907, 918, 930, 952, 974, 981, 1003, 1011, 1023, 1097, 1172, 1192, 1213, 1238, 1299, 1311, 1318, 1333, 1356, 1394, 1425, 1450, 1463, 1468, 1471, 1479, 1483, 1512, 1557, 1652, 1685, 3024, 3033, 3073, 3112, 3121, 3125, 3130, 3133, 3166, 3199, 3263, 3268, 3831
Zero-point energy: 559.4 kJ/mol
Entropy at 298.15 K (vibrations below 60 cm^-1 counted as 60): 510.5 J/(mol K)
Rotational constants (GHz): 0.849, 0.475, 0.461